Binding of pairs of molecules (computed, isolated molecules, best geometry found, against the relaxed molecules far apart, from a machine-learned potential, ±0.1 kcal/mol)

| pair | energy gained on contact (kcal/mol) | closest contact |
| --- | --- | --- |
| C[S@@](=O)CC=S with CBr | 5.4 | O···H 2.22 Å |